Vibrations (computed, gas phase, harmonic):

CC(=O)O[C@@H](C)Cc1ccccc1CO[C@H]1CCC[C@@H](C(C)=O)N1, C19H27NO4:

Frequencies (harmonic, cm-1): 18, 34, 43, 45, 51, 57, 67, 74, 81, 108, 113, 117, 124, 143, 175, 182, 196, 222, 236, 251, 276, 294, 304, 332, 347, 380, 391, 413, 443, 456, 469, 474, 499, 523, 541, 559, 592, 611, 615, 623, 640, 653, 754, 766, 797, 804, 849, 855, 869, 882, 890, 893, 912, 920, 940, 955, 965, 975, 980, 980, 1001, 1010, 1035, 1041, 1050, 1063, 1073, 1073, 1088, 1106, 1126, 1140, 1145, 1162, 1170, 1175, 1176, 1182, 1213, 1213, 1230, 1244, 1260, 1271, 1287, 1294, 1322, 1327, 1331, 1337, 1342, 1344, 1371, 1380, 1386, 1388, 1394, 1395, 1411, 1416, 1421, 1437, 1468, 1475, 1482, 1484, 1486, 1488, 1490, 1491, 1492, 1499, 1503, 1510, 1533, 1535, 1629, 1656, 1776, 1790, 2953, 3011, 3020, 3022, 3028, 3037, 3041, 3046, 3053, 3064, 3068, 3077, 3078, 3088, 3097, 3111, 3128, 3133, 3141, 3146, 3163, 3167, 3172, 3181, 3190, 3205, 3472
Zero-point energy: 274.9 kcal/mol
Entropy at 298.15 K (vibrations below 60 cm^-1 counted as 60): 701.5 J/(mol K)
Rotational constants (GHz): 0.279, 0.177, 0.124

CC(=O)O[C@@H](C)Cc1ccccc1CO[C@H]1CCC[C@H](C(C)=O)N1, C19H27NO4:

Frequencies (harmonic, cm-1): 12, 22, 30, 36, 44, 45, 65, 73, 80, 90, 108, 125, 157, 177, 185, 197, 209, 246, 260, 278, 287, 304, 338, 358, 371, 386, 411, 416, 433, 443, 464, 482, 486, 523, 545, 552, 603, 608, 616, 624, 661, 694, 745, 768, 786, 802, 807, 848, 860, 866, 879, 889, 894, 908, 921, 940, 951, 967, 978, 992, 1001, 1005, 1020, 1041, 1060, 1072, 1073, 1078, 1090, 1094, 1100, 1110, 1131, 1150, 1165, 1173, 1176, 1198, 1210, 1226, 1239, 1246, 1253, 1285, 1289, 1293, 1323, 1328, 1335, 1342, 1344, 1366, 1372, 1378, 1386, 1392, 1394, 1396, 1410, 1413, 1424, 1424, 1478, 1480, 1482, 1488, 1488, 1488, 1489, 1496, 1500, 1500, 1507, 1515, 1520, 1528, 1627, 1652, 1773, 1789, 2936, 3003, 3017, 3036, 3039, 3046, 3047, 3048, 3049, 3066, 3083, 3087, 3111, 3112, 3113, 3114, 3118, 3129, 3137, 3141, 3161, 3166, 3169, 3181, 3190, 3205, 3525
Zero-point energy: 275.2 kcal/mol
Entropy at 298.15 K (vibrations below 60 cm^-1 counted as 60): 693.9 J/(mol K)
Rotational constants (GHz): 0.287, 0.166, 0.121

COc1ccc(C[C@@H](N)S)cc1, C9H13NOS:

Frequencies (harmonic, cm-1): 44, 65, 81, 110, 176, 215, 262, 272, 295, 326, 337, 373, 402, 411, 431, 508, 526, 608, 612, 647, 724, 766, 829, 834, 850, 879, 891, 947, 962, 979, 989, 1032, 1083, 1124, 1136, 1172, 1183, 1197, 1213, 1236, 1245, 1289, 1304, 1336, 1357, 1371, 1400, 1455, 1480, 1482, 1507, 1518, 1555, 1627, 1661, 1665, 2691, 3022, 3050, 3075, 3090, 3109, 3159, 3177, 3180, 3206, 3218, 3496, 3584
Zero-point energy: 130.1 kcal/mol
Entropy at 298.15 K (vibrations below 60 cm^-1 counted as 60): 457.1 J/(mol K)
Rotational constants (GHz): 1.797, 0.398, 0.371

NCNCN, C2H9N3:

Frequencies (harmonic, cm-1): 126, 170, 233, 339, 362, 430, 568, 746, 859, 884, 916, 982, 1004, 1061, 1093, 1196, 1214, 1299, 1336, 1371, 1425, 1447, 1505, 1518, 1525, 1636, 1647, 3004, 3020, 3077, 3080, 3485, 3495, 3536, 3575, 3591
Zero-point energy: 81.1 kcal/mol
Entropy at 298.15 K (vibrations below 60 cm^-1 counted as 60): 321.6 J/(mol K)
Rotational constants (GHz): 7.940, 3.829, 2.883

O=S(=O)(Nc1ccnnc1)c1ccc2ccccc2n1, C13H10N4O2S:

Frequencies (harmonic, cm-1): 18, 23, 27, 81, 124, 137, 174, 178, 225, 265, 283, 300, 354, 363, 385, 403, 447, 483, 507, 527, 528, 541, 566, 596, 626, 646, 677, 679, 699, 760, 764, 781, 798, 844, 852, 874, 881, 887, 916, 925, 964, 979, 997, 998, 1007, 1015, 1034, 1068, 1116, 1123, 1159, 1166, 1168, 1188, 1216, 1234, 1282, 1285, 1321, 1326, 1344, 1372, 1412, 1423, 1460, 1468, 1490, 1494, 1541, 1608, 1612, 1627, 1631, 1666, 3171, 3183, 3188, 3195, 3196, 3207, 3215, 3227, 3236, 3556
Zero-point energy: 137.7 kcal/mol
Entropy at 298.15 K (vibrations below 60 cm^-1 counted as 60): 524.1 J/(mol K)
Rotational constants (GHz): 0.449, 0.265, 0.205